**Enthalpies of isomers, calculated (isolated molecules, 298.15 K)**

C5H3N3O (±1.7 kJ/mol):

isomer: enthalpy above the lowest of these (kJ/mol)
c1cc2nocc2nn1: 290.0
c1nnnc2cocc12: 283.8
c1cc2nonc2cn1: 263.0
N#Cc1cnc(O)cn1: 31.4
N#Cc1cnc(O)nc1: 0.0

C11H21N (±2 kJ/mol):

C1CC[C@@H]2CCCCN[C@H]2CC1: 5.0
CN[C@@H]1CCC[C@@H]2CCC[C@@H]2C1: 0.0

C11H7NO4S (±3 kJ/mol):

C#C[C@@H]1Sc2cc(C(=O)OC[N+](=O)[O-])ccc21: 523.1
O=C(O)c1cnsc1C(=O)Oc1ccccc1: 0.0

C8H11N (±0.8 kJ/mol):

C=C(C)/C(C)=C\CC#N: 3.0
C=C(C)/C(C)=C/CC#N: 0.0

C12H20N2O7S (±1.3 kJ/mol):

CO[C@@H]1[C@@H](C(=O)N[C@H]2C[C@H](O[C@](C)(O)[N+](=O)[O-])C2)CS[C@@H]1O: 16.4
CO[C@@H]1[C@@H](C(=O)N[C@H]2C[C@H](O[C@@](C)(O)[N+](=O)[O-])C2)CS[C@@H]1O: 11.4
CO[C@@H]1[C@@H](C(=O)N[C@H]2C[C@@H](O[C@](C)(O)[N+](=O)[O-])C2)CS[C@@H]1O: 3.0
CO[C@@H]1[C@@H](O)SC[C@H]1C(=O)N[C@H]1C[C@@H](O[C@@](C)(O)[N+](=O)[O-])C1: 0.0

C9H12ClNO (±0.9 kJ/mol):

C=C[C@@H](CCl)OC/C=C\CC#N: 5.9
C=C[C@@H](CCl)OC/C=C/CC#N: 0.0

C15H25BFN3O2 (±1.3 kJ/mol):

CN(C1(/C=C/F)CC1)[C@@]1(C(C)(C)C)NCC[C@]1(C#N)B(O)O: 14.4
CN(C1(/C=C/F)CC1)[C@@]1(C(C)(C)C)NCC[C@@]1(C#N)B(O)O: 11.1
CN(C1(/C=C\F)CC1)[C@@]1(C(C)(C)C)NCC[C@]1(C#N)B(O)O: 9.1
CN(C1(/C=C\F)CC1)[C@@]1(C(C)(C)C)NCC[C@@]1(C#N)B(O)O: 0.0

C10H13FNP (±1 kJ/mol):

CP(C)[N@@]1C[C@H]1c1ccc(F)cc1: 14.0
CP(C)[N@@]1C[C@@H]1c1ccc(F)cc1: 0.0